Electron affinities of radicals, calculated (gas phase, 298.15 K, ±1.8 kJ/mol)

radical	anion	electron affinity (kJ/mol)
CC(C)(C)C[C](O)C#N	CC(C)(C)C[C-](O)C#N	107.6
C[C](O)C=O	C[C-](O)C=O	124.3
CC(O)[CH]C(N)=O	CC(O)[CH-]C(N)=O	180.8
CC(O)CCC[O]	CC(O)CCC[O-]	187.1
CC([O])C1CCC1	CC([O-])C1CCC1	193.9
CC([O])C1CC1	CC([O-])C1CC1	194.5
CC([O])CC(C)(C)C	CC([O-])CC(C)(C)C	198.6
CC(C)(C)CC(O)[CH]C(=O)O	CC(C)(C)CC(O)[CH-]C(=O)O	211.9
CC([O])CC(F)F	CC([O-])CC(F)F	232.4
CC(C)CC(O)C[O]	CC(C)CC(O)C[O-]	234.6
CC([O])C(F)F	CC([O-])C(F)F	235.2
CC([O])C=O	CC([O-])C=O	235.5
CC(C)(C)CC([O])O	CC(C)(C)CC([O-])O	241.9
CC(C)CC([O])CO	CC(C)CC([O-])CO	246.6
CC([O])CCCO	CC([O-])CCCO	255.5
CC([O])CC(N)=O	CC([O-])CC(N)=O	278.1
CC(C)(C)CC([O])C#N	CC(C)(C)CC([O-])C#N	285.2
CC(O)CC([NH])=O	CC(O)CC([NH-])=O	316.1
CC(C)(C)CC(O)CC([O])=O	CC(C)(C)CC(O)CC(=O)[O-]	381.3